Computed reaction enthalpies from bond strengths (gas phase, 298.15 K, bond dissociation enthalpies in kcal/mol, ±0.5 kcal/mol):

CC(N)(O)CO + BrBr (bromine) -> CBr (bromomethane) + NC(O)(Br)CO: ΔH -5.8 kcal/mol
  broken: C-C in CC(N)(O)CO 88.1, Br-Br in BrBr (bromine) 46.0
  formed: C-Br in CBr (bromomethane) 70.2, C-Br in NC(O)(Br)CO 69.7